Conformers of C[C@@H]1N[C@H]1Cl (calculated, gas phase, atoms numbered as in the SMILES, hydrogens last, machine-learned potential, ±0.4 kJ/mol)

conformer: shape | energy above the lowest (kJ/mol)
- 1: differs in other angles | 0.0
- 2: differs in other angles | 4.0